# Enthalpies of isomers (computed, isolated molecules, 298.15 K, machine-learned potential, ±0.3 kcal/mol)

## C13H13FO3

| isomer | relative enthalpy (kcal/mol) |
| --- | --- |
| C=CO[C@H](/C=C/c1ccc(F)cc1)OC(C)=O | 0.0 |
| C=CO[C@H](/C=C\c1ccc(F)cc1)OC(C)=O | 1.5 |

## C12H14O2

| isomer | relative enthalpy (kcal/mol) |
| --- | --- |
| COc1ccc(/C=C/C=C/CO)cc1 | 0.0 |
| COc1ccc(/C=C/C=C\CO)cc1 | 1.4 |
| COc1ccc(/C=C\C=C\CO)cc1 | 2.4 |
| COc1ccc(/C=C\C=C/CO)cc1 | 4.0 |